Distorted molecules: calculated forces (eV/Å, ±0.009) and positions (Å); atoms in the order of the SMILES, hydrogens last

CS[C@@H]1C=C1[C@@H]1CO1

Energy above the relaxed shape: 2.16 eV

Forces:
C1 -4.29 1.09 -3.89
S2 0.45 -2.59 3.47
C3 1.97 0.04 4.90
C4 -0.27 6.41 -3.95
C5 -1.43 -1.50 0.29
C6 -0.91 3.78 -1.85
C7 0.14 -5.37 -2.82
O8 -1.97 -0.43 2.35
H9 3.03 -1.58 -0.31
H10 -0.40 0.85 0.79
H11 1.75 1.85 0.14
H12 0.06 -1.05 -3.69
H13 -0.28 -2.78 2.36
H14 0.38 -0.97 0.60
H15 0.75 1.97 1.46
H16 1.01 0.29 0.17

Positions:
C1 -2.08 0.57 -1.26
S2 -2.09 -0.46 0.04
C3 -0.53 -1.32 -0.22
C4 0.29 -2.24 0.87
C5 0.79 -1.02 0.56
C6 1.70 0.09 0.81
C7 1.17 1.60 0.75
O8 2.01 1.02 -0.38
H9 -3.17 1.18 -1.22
H10 -2.02 -0.04 -2.22
H11 -1.30 1.24 -1.31
H12 -0.31 -1.64 -1.13
H13 0.19 -2.96 1.55
H14 2.60 0.09 1.38
H15 1.78 2.18 1.33
H16 0.09 1.71 0.54

N#CCC(=O)CC(=O)OO

Energy above the relaxed shape: 1.00 eV

Forces:
N1 0.00 0.02 0.01
C2 0.00 -0.04 -0.02
C3 0.01 0.02 -0.01
C4 0.00 -0.02 0.13
O5 -0.02 0.00 -0.09
C6 0.13 0.31 -0.25
C7 1.51 0.35 -0.90
O8 1.97 -0.15 -0.62
O9 -3.71 -2.68 3.85
O10 -0.34 2.71 -2.36
H11 -0.01 0.00 0.01
H12 -0.03 0.00 0.03
H13 0.01 0.01 -0.05
H14 0.00 0.02 -0.04
H15 0.48 -0.55 0.32

Positions:
N1 -1.46 -2.41 -1.03
C2 -1.39 -1.77 -0.07
C3 -1.23 -0.96 1.12
C4 0.21 -0.51 1.35
O5 0.64 -0.39 2.47
C6 1.08 -0.20 0.14
C7 0.52 0.95 -0.66
O8 -0.60 1.38 -0.62
O9 1.65 1.54 -1.63
O10 0.94 2.52 -2.26
H11 -1.56 -1.50 2.01
H12 -1.83 -0.05 1.01
H13 1.11 -1.07 -0.52
H14 2.08 0.03 0.47
H15 0.01 2.54 -1.94

N=C(N)COC(F)(F)F

Energy above the relaxed shape: 3.85 eV

Forces:
N1 0.90 -2.02 0.19
C2 -3.44 4.39 1.84
N3 10.25 -2.19 -6.50
C4 -2.65 -4.20 -0.74
O5 0.88 -5.58 4.10
C6 2.30 2.47 3.83
F7 2.90 0.29 -3.80
F8 -0.44 -0.14 -2.05
F9 -1.26 3.39 -3.03
H10 -2.01 2.57 -0.21
H11 -1.01 -3.52 3.38
H12 -4.37 1.34 2.34
H13 -1.62 2.93 1.45
H14 -0.44 0.29 -0.81

Positions:
N1 -1.61 -0.71 1.85
C2 -0.64 -0.72 1.01
N3 0.19 -1.64 1.08
C4 -0.48 0.38 -0.01
O5 0.74 0.58 -0.46
C6 0.94 1.13 -1.59
F7 2.24 1.11 -1.51
F8 0.37 0.64 -2.60
F9 0.62 2.37 -1.25
H10 -2.12 0.09 1.68
H11 0.30 -2.41 1.57
H12 1.21 -1.74 0.38
H13 -0.94 1.24 0.25
H14 -1.09 -0.09 -0.77

C=C/C=C\[C@@H](C=O)CC(C)=O

Energy above the relaxed shape: 6.43 eV

Forces:
C1 -8.80 0.13 1.61
C2 14.72 7.59 0.64
C3 -10.62 -3.36 0.25
C4 4.36 -3.43 -3.16
C5 6.80 -3.91 0.36
C6 -1.04 -3.96 3.62
O7 0.44 0.69 -0.46
C8 -5.75 5.59 -0.57
C9 1.71 27.64 4.46
C10 3.23 1.16 1.68
O11 -1.33 -26.57 -4.31
H12 3.83 2.92 1.26
H13 -0.04 -2.28 -1.19
H14 -7.83 -6.05 -1.79
H15 4.50 2.33 0.62
H16 -0.39 1.66 0.85
H17 -0.37 1.76 0.86
H18 -0.78 2.08 -1.26
H19 0.08 -0.13 0.59
H20 0.06 -2.06 -2.29
H21 -0.02 -0.12 -0.31
H22 0.36 -0.01 -0.03
H23 -3.12 -1.69 -1.42

Positions:
C1 3.86 -1.68 -1.05
C2 2.48 -1.27 -0.58
C3 2.52 0.11 0.03
C4 1.23 0.69 0.50
C5 -0.15 0.03 0.28
C6 -0.39 -0.37 1.65
O7 -1.34 -0.07 2.34
C8 -1.05 0.87 -0.28
C9 -2.50 0.11 -0.44
C10 -3.73 1.07 -0.32
O11 -2.54 -0.90 -0.61
H12 4.70 -1.25 -0.79
H13 3.99 -2.62 -1.44
H14 1.84 -1.88 -0.77
H15 3.33 0.62 0.19
H16 1.32 1.63 0.92
H17 0.02 -0.98 -0.29
H18 0.30 -1.26 2.11
H19 -0.80 1.28 -1.27
H20 -1.19 1.81 0.52
H21 -3.61 2.02 -0.84
H22 -3.86 1.32 0.74
H23 -4.54 0.54 -0.56